## Torsional energies, calculated (isolated molecules, the rest relaxed at each angle, atoms numbered as in the SMILES, hydrogens last, ±0.4 kJ/mol)

### CCC[SiH3]

C1-C2-C3-Si4 angle (degrees)	relative energy (kJ/mol)
-120	11.4
-60	2.7
0	18.2
60	2.7
120	11.4
180	0.0

### N/N=C/c1ccc(Cl)cc1

N2-C3-C4-C5 angle (degrees)	relative energy (kJ/mol)
-120	16.2
-60	16.1
0	0.0
60	16.1
120	16.2
180	0.0

### N=C(O)C[SiH3]

N1-C2-C4-Si5 angle (degrees)	relative energy (kJ/mol)
-120	0.4
-60	2.8
0	7.2
60	2.8
120	0.4
180	8.5

### C/N=N/CCC#N

N3-C4-C5-C6 angle (degrees)	relative energy (kJ/mol)
-120	12.0
-60	0.0
0	19.8
60	0.0
120	12.0
180	0.1

### Cc1ccc(C=S)cc1

C4-C5-C6-S7 angle (degrees)	relative energy (kJ/mol)
-120	21.3
-60	21.6
0	0.0
60	21.6
120	21.3
180	0.0

### Cc1ccc([C@@H]2CN2c2ccc(C)cc2)cc1

C7-N8-C9-C10 angle (degrees)	relative energy (kJ/mol)
-120	14.8
-60	0.1
0	11.1
60	14.6
120	0.4
180	11.2